## Enthalpies of isomers (calculated, isolated molecules, 298.15 K)

### C8H14ClN (±0.009 eV)

| isomer | ΔH relative to the lowest isomer listed (eV) |
| --- | --- |
| C=C[C@H](N/C=C\Cl)C(C)C | 0.000 |
| C=C[C@H](N/C=C/Cl)C(C)C | 0.173 |

### C6H8F2 (±0.016 eV)

| isomer | ΔH relative to the lowest isomer listed (eV) |
| --- | --- |
| FC[C@H]1CCC=C1F | 0.000 |
| F/C=C(\CF)C1CC1 | 1.058 |

### C12H10N8O4 (±0.04 eV)

| isomer | ΔH relative to the lowest isomer listed (eV) |
| --- | --- |
| CC(=O)Nc1nnnc2cc(O)c(NC(=O)Nc3ncon3)cc12 | 0.000 |
| CC(=O)N(C(=O)c1cncnc1C)c1nnoc1Cc1nnno1 | 2.265 |

### C7H14O (±0.008 eV)

| isomer | ΔH relative to the lowest isomer listed (eV) |
| --- | --- |
| CC[C@H]1C[C@@H](C)CO1 | 0.000 |
| CC[C@H]1C[C@H](C)CO1 | 0.009 |

### C4H5F4N (±0.008 eV)

| isomer | ΔH relative to the lowest isomer listed (eV) |
| --- | --- |
| FC/N=C/CC(F)(F)F | 0.000 |
| FC/N=C\CC(F)(F)F | 0.174 |

### C15H25NO3SSi (±0.013 eV)

| isomer | ΔH relative to the lowest isomer listed (eV) |
| --- | --- |
| C[C@]1(C(=O)Oc2ccc[nH]2)CCC[C@](CO)([Si](C)(C)C)S1 | 0.000 |
| C[C@]1(C(=O)Oc2ccc[nH]2)CCC[C@@](CO)([Si](C)(C)C)S1 | 0.052 |

### C13H11NS (±0.03 eV)

| isomer | ΔH relative to the lowest isomer listed (eV) |
| --- | --- |
| Nc1ccc(CC#Cc2cccs2)cc1 | 0.000 |
| Nc1ccc(C2=C[C@H]2c2cccs2)cc1 | 0.552 |
| Nc1ccc([C@H]2C=C2c2cccs2)cc1 | 0.603 |

### C9H15N5O2 (±0.011 eV)

| isomer | ΔH relative to the lowest isomer listed (eV) |
| --- | --- |
| CN[C@H]1CCC[C@H](C(=O)Nc2nnno2)C1 | 0.000 |
| CN[C@H]1CCC[C@@H](C(=O)Nc2nnno2)C1 | 0.068 |